Electron affinities of radicals (computed, gas phase, 298.15 K, ±0.02 eV)

radical: anion; electron affinity (eV)
CC(C)CNC(=O)[CH]N(C)C: CC(C)CNC(=O)[CH-]N(C)C; 1.249
[CH2]C(=O)OCC=CCOC: [CH2-]C(=O)OCC=CCOC; 1.905
O=C(O)[CH]NC(=O)c1cccc([N+](=O)[O-])c1: O=C(O)[CH-]NC(=O)c1cccc([N+](=O)[O-])c1; 2.224
CSS[CH]C#N: CSS[CH-]C#N; 2.432
CSCC(O)[CH]C(=O)OO: CSCC(O)[CH-]C(=O)OO; 2.525
CSCC(O)CC(=O)O[O]: CSCC(O)CC(=O)O[O-]; 2.543
CC(C)C[N]C(=O)CN(C)C: CC(C)C[N-]C(=O)CN(C)C; 2.795
CSCC([O])CC(=O)OO: CSCC([O-])CC(=O)OO; 2.796
[CH2]C(=O)C(=O)C(=O)C(=O)OC: [CH2-]C(=O)C(=O)C(=O)C(=O)OC; 3.027
[O]C(=CC(=O)CCl)C1CO1: O=C(C=C([O-])C1CO1)CCl; 3.347
O=C[CH]S(=O)(=O)NCCO: O=C[CH-]S(=O)(=O)NCCO; 3.446
O=CCS(=O)(=O)[N]CCO: O=CCS(=O)(=O)[N-]CCO; 3.670
CC(C)(C)c1c(N=Nc2cnccn2)nnnc1S([NH])(=O)=O: CC(C)(C)c1c(N=Nc2cnccn2)nnnc1S([NH-])(=O)=O; 3.937
O=C(O)C[N]C(=O)c1cccc([N+](=O)[O-])c1: O=C(O)C[N-]C(=O)c1cccc([N+](=O)[O-])c1; 4.177
[O]C(=O)CNC(=O)c1cccc([N+](=O)[O-])c1: O=C([O-])CNC(=O)c1cccc([N+](=O)[O-])c1; 4.375